## Enthalpies of isomers of C5H10BrNO, computed (isolated molecules, 298.15 K, ±0.18 kcal/mol)

| isomer | enthalpy above the lowest of these (kcal/mol) |
| --- | --- |
| CN(C)/C=C\OCBr | 0.3 |
| CN(C)/C=C/OCBr | 0.0 |